# Tautomeric equilibria (calculated, isolated molecules, 298.15 K, ±0.014 eV)

tautomer A: tautomer B, ΔH (A to B) (eV), ΔG (A to B) (eV), B at equilibrium (%)
O=CC1NCCS1: OC=C1NCCS1, 0.329, 0.306, <1